## Reaction enthalpies from bond strengths, calculated (isolated molecules, 298.15 K, bond dissociation enthalpies in kcal/mol, ±0.5 kcal/mol)

C=CCSC=CC(C)=O + chlorine, ClCl → acetyl chloride, CC(=O)Cl + C=CCSC=CCl: ΔH -24.2 kcal/mol
  broken: C-C in C=CCSC=CC(C)=O 97.7, Cl-Cl in chlorine, ClCl 57.8
  formed: C-Cl in acetyl chloride, CC(=O)Cl 84.2, C-Cl in C=CCSC=CCl 95.5